Reaction thermochemistry, calculated (gas phase, 298.15 K, ±0.7 kcal/mol)

reaction	heat of reaction (kcal/mol)	ΔG (kcal/mol)
O=C(NC1CCCSCC1)NS(=O)(=O)c1c(C(F)(F)F)noc1F + water, O ⇌ NS(=O)(=O)c1c(C(F)(F)F)noc1F + O=C(O)NC1CCCSCC1	-1.7	-5.6
CC(=O)OCNC(=O)C(N)O + methane, C ⇌ CC(=O)NCOC(C)=O + NCO	8.5	5.2
COc1cccc2cc(CO)[nH]c12 + chlorine, ClCl ⇌ COc1cccc2cc(C(O)Cl)[nH]c12 + hydrogen chloride, Cl	-32.5	-31.4
CC1SCC(CO)S1 + chlorine, ClCl ⇌ CC1SCC(Cl)(CO)S1 + hydrogen chloride, Cl	-30.0	-29.3
CC(C)(C)CC(N)(O)S + methane, C ⇌ CCC(C)(C)C + NC(O)S	3.6	0.4
CC(=O)ONCOc1ccccc1 + chlorine, ClCl ⇌ CC(=O)ONCOc1ccccc1Cl + hydrogen chloride, Cl	-27.4	-26.9